Distorted molecules, calculated positions (Å), displacements from the relaxed shape (Å), forces (eV/Å, ±0.009) and work on the way back, half of force times distance (eV). Atoms in the order of the SMILES, hydrogens last

## COc1ccc([C@@H]2C[C@@H]2/C=C/OC(F)(F)F)cc1

atom,x (Å),y (Å),z (Å),dx (Å),dy (Å),dz (Å),Fx (eV/Å),Fy (eV/Å),Fz (eV/Å),work (eV)
C1,-4.009,-0.728,2.841,0.101,-0.067,-0.029,-4.566,-1.278,4.812,0.258
O2,-3.876,-0.146,1.647,-0.043,-0.008,0.061,2.528,0.120,-2.500,0.131
C3,-2.690,-0.519,0.964,0.000,0.044,-0.020,-1.513,0.200,2.981,0.025
C4,-2.471,0.100,-0.209,-0.049,0.107,0.060,1.214,-1.112,-3.227,0.186
C5,-1.379,-0.459,-1.011,-0.097,-0.085,-0.053,-1.047,2.891,1.824,0.120
C6,-0.391,-1.216,-0.458,-0.012,0.088,-0.031,-0.985,-3.101,1.637,0.156
C7,0.780,-1.651,-1.259,-0.053,0.038,-0.059,2.642,-0.880,-1.132,0.053
C8,2.112,-2.003,-0.512,-0.018,-0.017,-0.002,0.551,-2.001,-2.643,-0.015
C9,2.093,-0.796,-1.366,0.093,-0.071,-0.035,-4.601,1.739,7.638,0.409
C10,2.093,0.554,-0.682,0.144,-0.021,-0.035,-2.465,0.071,3.079,0.232
C11,2.591,1.654,-1.224,0.075,-0.012,-0.079,-2.383,1.534,4.877,0.291
O12,2.411,2.918,-0.482,-0.055,0.063,-0.060,1.514,-3.551,-0.274,0.145
C13,2.868,4.026,-1.149,0.077,0.065,-0.042,-2.541,-5.102,1.015,0.285
F14,4.114,3.913,-1.498,0.073,-0.003,0.084,0.712,0.445,-1.402,0.034
F15,1.961,4.099,-2.102,-0.031,-0.066,0.055,0.672,1.859,-2.735,0.147
F16,2.707,4.930,-0.315,0.016,-0.063,-0.021,0.093,4.404,2.087,0.160
C17,-0.726,-1.895,0.806,-0.064,-0.048,-0.013,-0.054,2.548,0.140,0.060
C18,-1.815,-1.417,1.613,-0.007,0.069,0.081,1.864,-0.041,-5.030,0.212
H19,-3.295,-0.518,3.719,0.028,-0.117,0.140,-0.570,0.074,-1.694,0.131
H20,-5.068,-0.293,3.145,-0.024,-0.086,-0.037,2.094,-0.745,0.136,-0.004
H21,-4.281,-1.873,2.915,-0.055,-0.126,0.075,1.050,1.735,-0.822,0.169
H22,-3.194,0.816,-0.646,-0.077,0.103,0.028,0.608,-0.612,0.464,0.048
H23,-1.116,0.042,-1.901,-0.042,-0.030,0.022,-0.145,0.373,-1.211,0.016
H24,0.675,-2.229,-2.223,0.038,0.037,-0.128,-0.451,0.670,1.318,0.081
H25,2.004,-1.859,0.522,-0.157,-0.001,-0.040,0.405,0.084,1.186,0.056
H26,2.826,-2.858,-0.905,0.075,-0.078,-0.010,-1.897,1.604,1.118,0.139
H27,2.567,-0.758,-2.180,0.065,-0.036,0.110,3.470,-0.236,-6.392,0.235
H28,1.406,0.761,0.490,-0.022,0.120,0.189,2.310,-0.916,-3.873,0.446
H29,3.087,1.710,-2.081,0.030,0.002,-0.002,2.007,0.390,-3.458,-0.034
H30,-0.010,-2.578,1.241,-0.026,-0.006,-0.008,-0.052,-0.172,-0.053,-0.001
H31,-2.042,-1.866,2.498,-0.051,0.065,0.000,-0.463,-0.999,2.136,0.021

Sum of the work: 4.192 eV. Energy above the relaxed shape: 4.344 eV

## O=C/C=N/C(=O)CC(F)(F)F

atom,x (Å),y (Å),z (Å),dx (Å),dy (Å),dz (Å),Fx (eV/Å),Fy (eV/Å),Fz (eV/Å),work (eV)
O1,3.061,2.325,0.452,-0.043,-0.005,-0.067,2.347,4.150,1.792,0.121
C2,2.733,1.248,0.203,0.022,0.001,0.038,-3.340,-3.527,-3.105,0.097
C3,1.284,1.128,-0.387,-0.034,0.094,-0.069,5.195,-11.730,0.286,0.649
N4,0.912,-0.160,-0.662,-0.057,-0.016,-0.017,1.644,3.696,1.192,0.087
C5,-0.371,-0.395,-1.147,-0.044,-0.041,0.010,0.488,2.902,-2.341,0.082
O6,-0.721,0.159,-2.190,-0.049,0.094,0.041,-0.005,-1.009,0.897,0.029
C7,-1.245,-1.241,-0.369,-0.040,0.002,-0.069,2.228,-1.943,4.022,0.185
C8,-1.667,-0.590,0.966,0.007,-0.039,0.009,-0.630,0.294,-1.187,0.013
F9,-2.242,0.557,0.734,0.008,-0.067,0.055,-1.224,1.905,-0.954,0.095
F10,-0.737,-0.285,1.829,-0.068,0.020,0.025,1.793,-0.699,0.657,0.060
F11,-2.562,-1.328,1.578,0.006,-0.029,-0.024,-0.529,-1.209,0.443,-0.011
H12,3.354,0.317,0.158,0.011,-0.028,-0.013,-0.335,0.440,0.396,0.011
H13,0.689,1.849,-0.358,0.028,-0.053,0.004,-5.055,6.363,-0.050,0.239
H14,-0.678,-2.152,0.036,-0.019,-0.016,0.037,-0.738,0.936,-1.047,0.020
H15,-2.080,-1.507,-0.908,0.001,0.006,-0.027,-1.842,-0.572,-0.999,-0.011

Sum of the work: 1.667 eV. Energy above the relaxed shape: 1.611 eV

## CSC[C@@H](OC(C)=O)C(C)=O

atom,x (Å),y (Å),z (Å),dx (Å),dy (Å),dz (Å),Fx (eV/Å),Fy (eV/Å),Fz (eV/Å),work (eV)
C1,0.434,-1.724,2.542,0.003,-0.004,0.015,-0.204,-0.563,-0.061,0.000
S2,-1.016,-0.645,2.299,-0.017,0.009,0.025,0.909,-0.048,-0.008,0.008
C3,-0.160,0.784,1.615,0.025,-0.018,0.018,-0.075,1.224,-0.049,0.012
C4,0.439,0.597,0.194,0.029,0.004,-0.020,-0.836,-0.486,0.860,0.022
O5,-0.621,0.216,-0.701,-0.001,0.013,-0.006,0.112,-0.468,-0.296,0.002
C6,-0.650,-1.130,-1.106,-0.010,-0.030,-0.041,0.190,3.308,1.626,0.084
C7,-1.899,-1.390,-1.805,-0.001,0.023,0.007,0.128,-0.733,-1.844,0.015
O8,0.238,-1.833,-0.779,-0.006,0.045,0.041,0.924,-1.913,-0.249,0.051
C9,1.066,1.873,-0.319,-0.021,0.018,-0.009,1.094,0.673,0.288,0.007
C10,1.060,2.131,-1.791,-0.011,0.047,0.004,-1.394,-2.103,0.000,0.042
O11,1.653,2.635,0.433,0.011,0.033,-0.030,-0.501,-0.528,-0.039,0.011
H12,1.217,-1.253,3.161,0.042,-0.036,0.020,-0.471,-0.074,-0.268,0.011
H13,0.845,-2.016,1.550,-0.015,0.016,-0.029,-0.276,0.053,0.801,0.009
H14,0.034,-2.613,3.082,-0.039,-0.015,0.024,0.463,0.534,-0.492,0.019
H15,0.615,1.207,2.310,0.020,0.059,0.039,-0.622,-0.625,-0.642,0.037
H16,-0.955,1.557,1.548,-0.003,-0.019,0.001,0.461,-0.345,-0.017,-0.003
H17,1.196,-0.201,0.254,0.027,-0.009,0.020,-0.126,0.333,-0.347,0.007
H18,-1.795,-2.384,-2.246,0.009,-0.001,0.041,-0.269,0.254,-0.216,0.006
H19,-2.141,-0.616,-2.553,-0.034,0.025,-0.006,0.299,-0.432,0.333,0.011
H20,-2.692,-1.421,-1.112,0.028,0.011,-0.013,-0.863,0.040,0.951,0.018
H21,0.019,2.287,-2.104,-0.032,0.009,0.021,0.324,0.112,-0.099,0.006
H22,1.396,1.208,-2.303,-0.013,0.019,0.015,-0.139,0.457,0.124,-0.006
H23,1.685,2.932,-2.019,-0.025,0.003,0.013,0.872,1.329,-0.353,0.011

Sum of the work: 0.380 eV. Energy above the relaxed shape: 0.382 eV

## Cc1ccc([C@@H](Br)CCCCl)cc1

atom,x (Å),y (Å),z (Å),dx (Å),dy (Å),dz (Å),Fx (eV/Å),Fy (eV/Å),Fz (eV/Å),work (eV)
C1,-4.406,-1.378,-0.976,-0.078,-0.071,-0.036,3.784,3.182,2.734,0.310
C2,-2.843,-1.029,-0.515,0.055,-0.035,0.089,-5.066,-1.184,-8.450,0.495
C3,-2.610,-0.907,0.702,-0.122,-0.071,-0.015,8.338,1.547,4.306,0.596
C4,-1.115,-0.658,1.040,0.040,-0.073,0.013,-3.164,0.150,1.807,0.057
C5,-0.210,-0.459,0.093,-0.009,0.018,0.072,2.162,-1.802,-2.759,0.125
C6,1.339,-0.235,0.323,0.118,-0.069,-0.051,-3.320,1.207,1.788,0.283
Br7,2.478,-1.763,-0.230,0.108,-0.062,-0.116,-0.650,0.978,0.292,0.082
C8,1.641,1.117,-0.305,-0.104,0.014,-0.028,4.679,-2.214,-1.539,0.237
C9,3.270,1.482,0.098,0.077,0.028,0.059,-6.380,-1.226,0.888,0.237
C10,3.498,1.399,1.555,-0.052,-0.028,0.045,3.678,2.860,-0.769,0.153
Cl11,2.558,2.524,2.496,0.060,0.009,0.023,-0.598,0.511,0.440,0.011
C12,-0.626,-0.710,-1.287,-0.020,-0.079,0.018,5.350,1.875,0.054,0.127
C13,-1.875,-0.906,-1.584,0.059,-0.021,0.026,-4.063,-1.587,-1.967,0.129
H14,-4.633,-0.885,-1.855,-0.001,-0.073,0.006,-0.572,1.003,-1.661,0.041
H15,-5.013,-1.075,-0.146,-0.016,-0.086,-0.003,-0.553,0.185,0.170,0.004
H16,-4.429,-2.370,-1.078,0.035,0.009,0.003,-0.328,-3.899,-0.568,0.024
H17,-3.228,-0.883,1.474,-0.012,0.030,-0.040,-2.823,-0.235,2.990,0.046
H18,-0.816,-0.543,2.085,0.041,-0.077,0.024,-0.257,-0.132,-0.167,0.002
H19,1.354,-0.058,1.431,0.033,0.054,-0.023,0.728,-0.854,-0.767,0.002
H20,1.069,1.900,0.126,-0.022,-0.008,0.056,-0.876,0.457,0.018,-0.008
H21,1.548,0.905,-1.436,-0.072,-0.129,-0.078,0.125,1.282,1.634,0.151
H22,3.427,2.362,-0.364,0.019,-0.081,0.002,0.519,3.595,-0.570,0.141
H23,3.897,0.895,-0.399,0.038,0.150,0.060,2.376,-3.237,-1.830,0.253
H24,3.517,0.498,2.051,0.077,0.064,0.116,-0.589,-2.240,0.504,0.065
H25,4.601,1.732,1.615,0.033,-0.035,-0.056,-1.461,-0.239,0.444,0.032
H26,0.243,-0.582,-2.052,0.119,-0.011,0.050,-1.942,-0.510,1.082,0.086
H27,-2.268,-1.117,-2.653,-0.036,-0.113,-0.009,0.903,0.526,1.897,0.055

Sum of the work: 3.735 eV. Energy above the relaxed shape: 3.785 eV